**Computed tautomers (gas phase, 298.15 K, ±3 kJ/mol)**

| tautomer A | tautomer B | ΔH (A to B) (kJ/mol) | ΔG (A to B) (kJ/mol) | B at equilibrium (%) |
| --- | --- | --- | --- | --- |
| CCC1=CNC(=Cc2ccccc2)N1 | CCc1c[nH]c(Cc2ccccc2)n1 | -91.3 | -91.3 | >99 |
| CCc1cnc(Cc2ccccc2)[nH]1 | CCc1c[nH]c(Cc2ccccc2)n1 | -3.4 | -3.0 | 77 |
| COP(=O)(OC)OC1CCCC1=CO | COP(=O)(OC)OC1CCCC1C=O | -5.6 | -10.3 | 98 |